**Electron affinities of radicals, computed (gas phase, 298.15 K, ±0.4 kcal/mol)**

| radical | anion | electron affinity (kcal/mol) |
| --- | --- | --- |
| CCC[CH]C#N | CCC[CH-]C#N | 31.8 |
| CC[CH]C(C)=O | CC[CH-]C(C)=O | 38.5 |
| CCC[CH]C(C)=O | CCC[CH-]C(C)=O | 39.0 |
| CCC[CH]C(=O)O | CCC[CH-]C(=O)O | 39.2 |
| CC[CH]C=O | CC[CH-]C=O | 39.4 |
| [CH2]C(=O)CCC | [CH2-]C(=O)CCC | 42.5 |
| [CH2]C(=O)CCCC | [CH2-]C(=O)CCCC | 42.9 |
| CCCCC([O])=O | CCCCC(=O)[O-] | 77.5 |